Geometry and vibrations (computed, gas phase, Å, at the energy minimum)

NC[C@H]1C[C@H]1CCl, C5H10ClN

Frequencies (harmonic, cm-1): 72, 109, 172, 234, 275, 332, 340, 449, 528, 733, 765, 801, 863, 886, 905, 939, 1002, 1034, 1057, 1101, 1123, 1139, 1145, 1218, 1250, 1254, 1291, 1355, 1397, 1415, 1440, 1485, 1508, 1512, 1670, 3045, 3082, 3098, 3136, 3148, 3155, 3175, 3232, 3498, 3583
Zero-point energy: 92.9 kcal/mol
Entropy at 298.15 K (vibrations below 60 cm^-1 counted as 60): 367.6 J/(mol K)
Rotational constants (GHz): 2.683, 1.665, 1.132

17
NC[C@H]1C[C@H]1CCl C5H10ClN
N 0.1798 -1.3758 -1.8799
C -0.1922 -1.3768 -0.4705
C -0.9225 -0.1486 0.0161
C -0.8934 0.2194 1.4730
C -0.1972 1.0939 0.4602
C 1.2926 1.1728 0.4959
Cl 1.9649 1.6356 -1.1073
H -0.6491 -1.3328 -2.4580
H 0.7239 -0.5483 -2.0905
H 0.7130 -1.5281 0.1196
H -0.8167 -2.2526 -0.2874
H -1.8573 0.0402 -0.4973
H -1.7893 0.5935 1.9433
H -0.2623 -0.3838 2.1121
H -0.6803 2.0318 0.2233
H 1.7518 0.2249 0.7573
H 1.6342 1.9349 1.1901

NC[C@H]1C[C@H]1O, C4H9NO

Frequencies (harmonic, cm-1): 146, 205, 258, 323, 404, 460, 612, 634, 778, 814, 866, 874, 974, 1006, 1025, 1053, 1077, 1110, 1136, 1176, 1236, 1253, 1312, 1374, 1406, 1425, 1447, 1492, 1520, 1654, 3014, 3096, 3140, 3147, 3158, 3242, 3498, 3583, 3665
Zero-point energy: 83.8 kcal/mol
Entropy at 298.15 K (vibrations below 60 cm^-1 counted as 60): 324.8 J/(mol K)
Rotational constants (GHz): 5.544, 3.174, 2.365

15
NC[C@H]1C[C@H]1O C4H9NO
N -0.5537 -1.5495 0.9418
C -0.0521 -0.1812 1.1567
C -0.4221 0.6748 -0.0243
C 0.6389 1.5001 -0.7173
C 0.1231 0.2522 -1.3583
O 0.9635 -0.8592 -1.3931
H -0.3342 -2.1380 1.7350
H -1.5624 -1.5387 0.8588
H 1.0319 -0.2451 1.2349
H -0.4226 0.2733 2.0802
H -1.4272 1.0760 -0.0158
H 1.6374 1.4439 -0.3095
H 0.3567 2.4526 -1.1386
H -0.5197 0.3624 -2.2226
H 0.5425 -1.5237 -0.8279

NC[C@H]1C[C@@H]1O, C4H9NO

Frequencies (harmonic, cm-1): 97, 173, 239, 287, 312, 379, 432, 496, 776, 843, 862, 921, 952, 952, 1041, 1071, 1104, 1105, 1127, 1191, 1226, 1240, 1301, 1341, 1395, 1400, 1440, 1496, 1511, 1666, 3039, 3086, 3130, 3137, 3163, 3234, 3493, 3577, 3838
Zero-point energy: 83.0 kcal/mol
Entropy at 298.15 K (vibrations below 60 cm^-1 counted as 60): 337.5 J/(mol K)
Rotational constants (GHz): 9.809, 1.886, 1.750

15
NC[C@H]1C[C@@H]1O C4H9NO
N -0.8839 -0.5008 -2.1978
C -0.6802 -0.9076 -0.8105
C 0.4065 -0.1689 -0.0733
C 0.1193 1.2052 0.4908
C 0.3170 0.0239 1.3967
O 1.5163 -0.0915 2.1071
H -0.0441 -0.6753 -2.7344
H -1.0413 0.4986 -2.2383
H -1.6257 -0.7733 -0.2809
H -0.4686 -1.9774 -0.8026
H 1.4141 -0.3128 -0.4421
H -0.8806 1.6022 0.3804
H 0.9182 1.9304 0.4642
H -0.5537 -0.3792 1.9011
H 1.4867 0.5266 2.8397

NC[C@H]1C[C@H]1[N+](=O)[O-], C4H8N2O2

Frequencies (harmonic, cm-1): 49, 67, 186, 224, 267, 306, 402, 460, 527, 665, 734, 795, 836, 867, 884, 900, 965, 1040, 1078, 1089, 1120, 1133, 1152, 1216, 1251, 1348, 1374, 1394, 1413, 1433, 1485, 1499, 1602, 1667, 3062, 3122, 3154, 3156, 3243, 3254, 3503, 3590
Zero-point energy: 82.2 kcal/mol
Entropy at 298.15 K (vibrations below 60 cm^-1 counted as 60): 371.3 J/(mol K)
Rotational constants (GHz): 2.820, 1.795, 1.420

16
NC[C@H]1C[C@H]1[N+](=O)[O-] C4H8N2O2
N 0.7846 -0.7391 -1.9639
C -0.3334 -0.0359 -1.3525
C 0.0190 0.8405 -0.1716
C -0.9519 1.0755 0.9436
C 0.2843 0.2760 1.2045
N 0.1684 -1.1699 1.4067
O 1.1560 -1.7304 1.8615
O -0.8731 -1.7301 1.0967
H 1.5133 -0.0931 -2.2364
H 1.1974 -1.3951 -1.3137
H -0.7937 0.5984 -2.1107
H -1.0801 -0.7700 -1.0588
H 0.6869 1.6594 -0.4088
H -1.0117 2.0460 1.4106
H -1.8670 0.5038 0.9055
H 1.1010 0.6640 1.7873

NC[C@H]1C[C@H]1c1ccco1, C8H11NO

Frequencies (harmonic, cm-1): 44, 85, 128, 168, 233, 292, 304, 381, 487, 516, 610, 616, 721, 747, 797, 822, 850, 863, 878, 898, 898, 955, 971, 1001, 1033, 1072, 1083, 1093, 1114, 1133, 1170, 1178, 1203, 1212, 1234, 1260, 1322, 1377, 1398, 1429, 1457, 1502, 1516, 1552, 1648, 1662, 2986, 3066, 3146, 3161, 3177, 3238, 3258, 3269, 3291, 3498, 3587
Zero-point energy: 112.4 kcal/mol
Entropy at 298.15 K (vibrations below 60 cm^-1 counted as 60): 395.3 J/(mol K)
Rotational constants (GHz): 2.204, 1.083, 0.859

21
NC[C@H]1C[C@H]1c1ccco1 C8H11NO
N -1.2943 0.3334 -2.1530
C -1.7389 0.2104 -0.7661
C -1.1743 1.3409 0.0435
C -0.9991 1.1974 1.5242
C 0.2158 1.2220 0.6367
C 0.9896 -0.0118 0.4635
C 1.1937 -1.1110 1.2340
C 2.0534 -1.9821 0.4887
C 2.3092 -1.3450 -0.6775
O 1.6693 -0.1441 -0.7180
H -0.2888 0.2199 -2.1938
H -1.6970 -0.4010 -2.7192
H -2.8284 0.2674 -0.7527
H -1.4576 -0.7391 -0.2947
H -1.4256 2.3248 -0.3277
H -1.2638 0.2442 1.9595
H -1.1803 2.0536 2.1547
H 0.8012 2.1316 0.6381
H 0.7872 -1.2743 2.2160
H 2.4307 -2.9445 0.7846
H 2.8979 -1.5927 -1.5409